Calculated conformers (isolated molecules, atoms numbered as in the SMILES, hydrogens last, ±0.1 kcal/mol)

**O=C(CC1CCC1)SCCCO**

| conformer | shape | relative energy (kcal/mol) |
| --- | --- | --- |
| 1 | O1-C2-C3-C4 65°; C2-C3-C4-C5 174°; O1-C2-S8-C9 0°; C2-S8-C9-C10 -95°; S8-C9-C10-C11 67°; hydrogen bond O12-H···O1 1.96 Å | 0.00 |
| 2 | O1-C2-C3-C4 -21°; C2-C3-C4-C5 -174°; O1-C2-S8-C9 -1°; C2-S8-C9-C10 -93°; S8-C9-C10-C11 68°; hydrogen bond O12-H···O1 1.97 Å | 0.70 |
| 3 | O1-C2-C3-C4 84°; C2-C3-C4-C5 -64°; O1-C2-S8-C9 -4°; C2-S8-C9-C10 -78°; S8-C9-C10-C11 178° | 3.61 |
| 4 | O1-C2-C3-C4 -84°; C2-C3-C4-C5 169°; O1-C2-S8-C9 1°; C2-S8-C9-C10 -79°; S8-C9-C10-C11 179° | 3.76 |
| 5 | O1-C2-C3-C4 -86°; C2-C3-C4-C5 71°; O1-C2-S8-C9 2°; C2-S8-C9-C10 -80°; S8-C9-C10-C11 -65° | 4.16 |

**O=C(CC1CCC1)SCCl**

| conformer | shape | relative energy (kcal/mol) |
| --- | --- | --- |
| 1 | O1-C2-C3-C4 78°; C2-C3-C4-C5 176°; O1-C2-S8-C9 -4°; C2-S8-C9-Cl10 -87° | 0.00 |
| 2 | O1-C2-C3-C4 88°; C2-C3-C4-C5 -171°; O1-C2-S8-C9 -6°; C2-S8-C9-Cl10 -87° | 0.08 |
| 3 | O1-C2-C3-C4 11°; C2-C3-C4-C5 69°; O1-C2-S8-C9 -2°; C2-S8-C9-Cl10 -91° | 0.40 |
| 4 | O1-C2-C3-C4 -75°; C2-C3-C4-C5 -50°; O1-C2-S8-C9 5°; C2-S8-C9-Cl10 85° | 0.46 |
| 5 | O1-C2-C3-C4 3°; C2-C3-C4-C5 70°; O1-C2-S8-C9 0°; C2-S8-C9-Cl10 -179° | 2.03 |

**O=C(CC1CCC1)SCO**

| conformer | shape | relative energy (kcal/mol) |
| --- | --- | --- |
| 1 | O1-C2-C3-C4 81°; C2-C3-C4-C5 -67°; O1-C2-S8-C9 -4°; C2-S8-C9-O10 66°; S8-C9-O10-H22 -70°; hydrogen bond O10-H···O1 2.12 Å | 0.00 |
| 2 | O1-C2-C3-C4 -2°; C2-C3-C4-C5 -69°; O1-C2-S8-C9 4°; C2-S8-C9-O10 -66°; S8-C9-O10-H22 70°; hydrogen bond O10-H···O1 2.12 Å | 0.16 |
| 3 | O1-C2-C3-C4 -72°; C2-C3-C4-C5 -51°; O1-C2-S8-C9 -2°; C2-S8-C9-O10 65°; S8-C9-O10-H22 -70°; hydrogen bond O10-H···O1 2.12 Å | 0.50 |
| 4 | O1-C2-C3-C4 73°; C2-C3-C4-C5 -59°; O1-C2-S8-C9 -3°; C2-S8-C9-O10 67°; S8-C9-O10-H22 -70°; hydrogen bond O10-H···O1 2.14 Å | 0.57 |
| 5 | O1-C2-C3-C4 -2°; C2-C3-C4-C5 -172°; O1-C2-S8-C9 4°; C2-S8-C9-O10 -66°; S8-C9-O10-H22 70°; hydrogen bond O10-H···O1 2.14 Å | 0.91 |

**O=C(CC1CCC1)SCc1ccc(Cl)cc1**

| conformer | shape | relative energy (kcal/mol) |
| --- | --- | --- |
| 1 | O1-C2-C3-C4 -66°; C2-C3-C4-C5 -173°; O1-C2-S8-C9 -1°; C2-S8-C9-C10 -89°; S8-C9-C10-C11 -87° | 0.00 |
| 2 | O1-C2-C3-C4 81°; C2-C3-C4-C5 -171°; O1-C2-S8-C9 -1°; C2-S8-C9-C10 91°; S8-C9-C10-C11 -90° | 0.31 |
| 3 | O1-C2-C3-C4 -70°; C2-C3-C4-C5 -176°; O1-C2-S8-C9 1°; C2-S8-C9-C10 178°; S8-C9-C10-C11 -91° | 1.08 |
| 4 | O1-C2-C3-C4 -77°; C2-C3-C4-C5 173°; O1-C2-S8-C9 2°; C2-S8-C9-C10 -170°; S8-C9-C10-C11 -91° | 1.41 |
| 5 | O1-C2-C3-C4 -1°; C2-C3-C4-C5 69°; O1-C2-S8-C9 -1°; C2-S8-C9-C10 180°; S8-C9-C10-C11 86° | 1.56 |

**O=C(CC1CCC1)SCc1ccc(F)cc1**

| conformer | shape | relative energy (kcal/mol) |
| --- | --- | --- |
| 1 | O1-C2-C3-C4 95°; C2-C3-C4-C5 -163°; O1-C2-S8-C9 -10°; C2-S8-C9-C10 -80°; S8-C9-C10-C11 101° | 0.00 |
| 2 | O1-C2-C3-C4 -27°; C2-C3-C4-C5 -172°; O1-C2-S8-C9 -5°; C2-S8-C9-C10 -83°; S8-C9-C10-C11 -79° | 0.32 |
| 3 | O1-C2-C3-C4 88°; C2-C3-C4-C5 -168°; O1-C2-S8-C9 -1°; C2-S8-C9-C10 92°; S8-C9-C10-C11 -89° | 1.09 |
| 4 | O1-C2-C3-C4 -67°; C2-C3-C4-C5 -175°; O1-C2-S8-C9 0°; C2-S8-C9-C10 178°; S8-C9-C10-C11 -91° | 1.17 |
| 5 | O1-C2-C3-C4 65°; C2-C3-C4-C5 176°; O1-C2-S8-C9 0°; C2-S8-C9-C10 158°; S8-C9-C10-C11 99° | 1.29 |

**O=C(C[C@H]1CO1)SCC1CC1**

| conformer | shape | relative energy (kcal/mol) |
| --- | --- | --- |
| 1 | O1-C2-C3-C4 72°; C2-C3-C4-C5 92°; O1-C2-S7-C8 -2°; C2-S7-C8-C9 -78°; S7-C8-C9-C10 -149° | 0.00 |
| 2 | O1-C2-C3-C4 -54°; C2-C3-C4-C5 -148°; O1-C2-S7-C8 1°; C2-S7-C8-C9 96°; S7-C8-C9-C10 -152° | 0.06 |
| 3 | O1-C2-C3-C4 -42°; C2-C3-C4-C5 89°; O1-C2-S7-C8 -2°; C2-S7-C8-C9 -78°; S7-C8-C9-C10 -151° | 0.48 |
| 4 | O1-C2-C3-C4 55°; C2-C3-C4-C5 95°; O1-C2-S7-C8 0°; C2-S7-C8-C9 -180°; S7-C8-C9-C10 -152° | 0.75 |
| 5 | O1-C2-C3-C4 -50°; C2-C3-C4-C5 -151°; O1-C2-S7-C8 -2°; C2-S7-C8-C9 -178°; S7-C8-C9-C10 -151° | 0.86 |